## Effects of one substituent (computed, isolated molecules, 298.15 K, machine-learned potential, ±3 kJ/mol)

### Addition of methanol to the carbonyl group with CO

substituent: molecule; product; reaction enthalpy (kJ/mol)
carbamoyl: NC(=O)c1cccc(C(=O)C[N+](=O)[O-])c1; COC(O)(C[N+](=O)[O-])c1cccc(C(N)=O)c1; -52
methyl: Cc1cccc(C(=O)C[N+](=O)[O-])c1; COC(O)(C[N+](=O)[O-])c1cccc(C)c1; -54
H: O=C(C[N+](=O)[O-])c1ccccc1; COC(O)(C[N+](=O)[O-])c1ccccc1; -55
trifluoromethyl: O=C(C[N+](=O)[O-])c1cccc(C(F)(F)F)c1; COC(O)(C[N+](=O)[O-])c1cccc(C(F)(F)F)c1; -59
methoxycarbonyl: COC(=O)c1cccc(C(=O)C[N+](=O)[O-])c1; COC(=O)c1cccc(C(O)(C[N+](=O)[O-])OC)c1; -54
aminomethyl: NCc1cccc(C(=O)C[N+](=O)[O-])c1; COC(O)(C[N+](=O)[O-])c1cccc(CN)c1; -51
methoxy: COc1cccc(C(=O)C[N+](=O)[O-])c1; COc1cccc(C(O)(C[N+](=O)[O-])OC)c1; -52
hydroxy: O=C(C[N+](=O)[O-])c1cccc(O)c1; COC(O)(C[N+](=O)[O-])c1cccc(O)c1; -52
mercapto: O=C(C[N+](=O)[O-])c1cccc(S)c1; COC(O)(C[N+](=O)[O-])c1cccc(S)c1; -55
cyano: N#Cc1cccc(C(=O)C[N+](=O)[O-])c1; COC(O)(C[N+](=O)[O-])c1cccc(C#N)c1; -60
bromo: O=C(C[N+](=O)[O-])c1cccc(Br)c1; COC(O)(C[N+](=O)[O-])c1cccc(Br)c1; -58
ethyl: CCc1cccc(C(=O)C[N+](=O)[O-])c1; CCc1cccc(C(O)(C[N+](=O)[O-])OC)c1; -54
phenyl: O=C(C[N+](=O)[O-])c1cccc(-c2ccccc2)c1; COC(O)(C[N+](=O)[O-])c1cccc(-c2ccccc2)c1; -54
ethynyl: C#Cc1cccc(C(=O)C[N+](=O)[O-])c1; C#Cc1cccc(C(O)(C[N+](=O)[O-])OC)c1; -56
methylsulfonyl: CS(=O)(=O)c1cccc(C(=O)C[N+](=O)[O-])c1; COC(O)(C[N+](=O)[O-])c1cccc(S(C)(=O)=O)c1; -56
amino: Nc1cccc(C(=O)C[N+](=O)[O-])c1; COC(O)(C[N+](=O)[O-])c1cccc(N)c1; -53
tert-butyl: CC(C)(C)c1cccc(C(=O)C[N+](=O)[O-])c1; COC(O)(C[N+](=O)[O-])c1cccc(C(C)(C)C)c1; -53
nitro: O=C(C[N+](=O)[O-])c1cccc([N+](=O)[O-])c1; COC(O)(C[N+](=O)[O-])c1cccc([N+](=O)[O-])c1; -59
cyclopropyl: O=C(C[N+](=O)[O-])c1cccc(C2CC2)c1; COC(O)(C[N+](=O)[O-])c1cccc(C2CC2)c1; -49
chloro: O=C(C[N+](=O)[O-])c1cccc(Cl)c1; COC(O)(C[N+](=O)[O-])c1cccc(Cl)c1; -58
vinyl: C=Cc1cccc(C(=O)C[N+](=O)[O-])c1; C=Cc1cccc(C(O)(C[N+](=O)[O-])OC)c1; -55
isopropyl: CC(C)c1cccc(C(=O)C[N+](=O)[O-])c1; COC(O)(C[N+](=O)[O-])c1cccc(C(C)C)c1; -53
fluoro: O=C(C[N+](=O)[O-])c1cccc(F)c1; COC(O)(C[N+](=O)[O-])c1cccc(F)c1; -58
methylthio: CSc1cccc(C(=O)C[N+](=O)[O-])c1; COC(O)(C[N+](=O)[O-])c1cccc(SC)c1; -54
acetamido: CC(=O)Nc1cccc(C(=O)C[N+](=O)[O-])c1; COC(O)(C[N+](=O)[O-])c1cccc(NC(C)=O)c1; -53
dimethylamino: CN(C)c1cccc(C(=O)C[N+](=O)[O-])c1; COC(O)(C[N+](=O)[O-])c1cccc(N(C)C)c1; -51
acetoxy: CC(=O)Oc1cccc(C(=O)C[N+](=O)[O-])c1; COC(O)(C[N+](=O)[O-])c1cccc(OC(C)=O)c1; -57
hydroxymethyl: O=C(C[N+](=O)[O-])c1cccc(CO)c1; COC(O)(C[N+](=O)[O-])c1cccc(CO)c1; -53
carboxy: O=C(O)c1cccc(C(=O)C[N+](=O)[O-])c1; COC(O)(C[N+](=O)[O-])c1cccc(C(=O)O)c1; -55

### Proton affinity

substituent: molecule; product; proton affinity (kJ/mol)
carbamoyl: NC(=O)c1ccc2nc(C(N)=O)[nH]c2c1; NC(=O)c1ccc2[nH+]c(C(N)=O)[nH]c2c1; 905
methyl: Cc1ccc2nc(C(N)=O)[nH]c2c1; Cc1ccc2[nH+]c(C(N)=O)[nH]c2c1; 923
trifluoromethyl: NC(=O)c1nc2ccc(C(F)(F)F)cc2[nH]1; NC(=O)c1[nH]c2cc(C(F)(F)F)ccc2[nH+]1; 888
tert-butyl: CC(C)(C)c1ccc2nc(C(N)=O)[nH]c2c1; CC(C)(C)c1ccc2[nH+]c(C(N)=O)[nH]c2c1; 928
methylthio: CSc1ccc2nc(C(N)=O)[nH]c2c1; CSc1ccc2[nH+]c(C(N)=O)[nH]c2c1; 925
methoxy: COc1ccc2nc(C(N)=O)[nH]c2c1; COc1ccc2[nH+]c(C(N)=O)[nH]c2c1; 926
cyano: N#Cc1ccc2nc(C(N)=O)[nH]c2c1; N#Cc1ccc2[nH+]c(C(N)=O)[nH]c2c1; 876
fluoro: NC(=O)c1nc2ccc(F)cc2[nH]1; NC(=O)c1[nH]c2cc(F)ccc2[nH+]1; 901
methoxycarbonyl: COC(=O)c1ccc2nc(C(N)=O)[nH]c2c1; COC(=O)c1ccc2[nH+]c(C(N)=O)[nH]c2c1; 907
H: NC(=O)c1nc2ccccc2[nH]1; NC(=O)c1[nH]c2ccccc2[nH+]1; 915
acetoxy: CC(=O)Oc1ccc2nc(C(N)=O)[nH]c2c1; CC(=O)Oc1ccc2[nH+]c(C(N)=O)[nH]c2c1; 918
acetyl: CC(=O)c1ccc2nc(C(N)=O)[nH]c2c1; CC(=O)c1ccc2[nH+]c(C(N)=O)[nH]c2c1; 903
nitro: NC(=O)c1nc2ccc([N+](=O)[O-])cc2[nH]1; NC(=O)c1[nH]c2cc([N+](=O)[O-])ccc2[nH+]1; 873
carboxy: NC(=O)c1nc2ccc(C(=O)O)cc2[nH]1; NC(=O)c1[nH]c2cc(C(=O)O)ccc2[nH+]1; 899
cyclopropyl: NC(=O)c1nc2ccc(C3CC3)cc2[nH]1; NC(=O)c1[nH]c2cc(C3CC3)ccc2[nH+]1; 928
methylsulfonyl: CS(=O)(=O)c1ccc2nc(C(N)=O)[nH]c2c1; CS(=O)(=O)c1ccc2[nH+]c(C(N)=O)[nH]c2c1; 886
amino: NC(=O)c1nc2ccc(N)cc2[nH]1; NC(=O)c1[nH]c2cc(N)ccc2[nH+]1; 935
aminomethyl: NCc1ccc2nc(C(N)=O)[nH]c2c1; NCc1ccc2[nH+]c(C(N)=O)[nH]c2c1; 932
mercapto: NC(=O)c1nc2ccc(S)cc2[nH]1; NC(=O)c1[nH]c2cc(S)ccc2[nH+]1; 913
acetamido: CC(=O)Nc1ccc2nc(C(N)=O)[nH]c2c1; CC(=O)Nc1ccc2[nH+]c(C(N)=O)[nH]c2c1; 929
phenyl: NC(=O)c1nc2ccc(-c3ccccc3)cc2[nH]1; NC(=O)c1[nH]c2cc(-c3ccccc3)ccc2[nH+]1; 923
chloro: NC(=O)c1nc2ccc(Cl)cc2[nH]1; NC(=O)c1[nH]c2cc(Cl)ccc2[nH+]1; 900
vinyl: C=Cc1ccc2nc(C(N)=O)[nH]c2c1; C=Cc1ccc2[nH+]c(C(N)=O)[nH]c2c1; 918
formyl: NC(=O)c1nc2ccc(C=O)cc2[nH]1; NC(=O)c1[nH]c2cc(C=O)ccc2[nH+]1; 893
dimethylamino: CN(C)c1ccc2nc(C(N)=O)[nH]c2c1; CN(C)c1ccc2[nH+]c(C(N)=O)[nH]c2c1; 947
ethynyl: C#Cc1ccc2nc(C(N)=O)[nH]c2c1; C#Cc1ccc2[nH+]c(C(N)=O)[nH]c2c1; 908
isopropyl: CC(C)c1ccc2nc(C(N)=O)[nH]c2c1; CC(C)c1ccc2[nH+]c(C(N)=O)[nH]c2c1; 926
hydroxy: NC(=O)c1nc2ccc(O)cc2[nH]1; NC(=O)c1[nH]c2cc(O)ccc2[nH+]1; 919
ethyl: CCc1ccc2nc(C(N)=O)[nH]c2c1; CCc1ccc2[nH+]c(C(N)=O)[nH]c2c1; 925
bromo: NC(=O)c1nc2ccc(Br)cc2[nH]1; NC(=O)c1[nH]c2cc(Br)ccc2[nH+]1; 900
hydroxymethyl: NC(=O)c1nc2ccc(CO)cc2[nH]1; NC(=O)c1[nH]c2cc(CO)ccc2[nH+]1; 927

cyclopropyl: O=[N+]([O-])c1cnc(C2CC2)cn1; O=[N+]([O-])c1c[nH+]c(C2CC2)cn1; 853
carbamoyl: NC(=O)c1cnc([N+](=O)[O-])cn1; NC(=O)c1cnc([N+](=O)[O-])c[nH+]1; 825
bromo: O=[N+]([O-])c1cnc(Br)cn1; O=[N+]([O-])c1c[nH+]c(Br)cn1; 807
acetyl: CC(=O)c1cnc([N+](=O)[O-])cn1; CC(=O)c1cnc([N+](=O)[O-])c[nH+]1; 832
dimethylamino: CN(C)c1cnc([N+](=O)[O-])cn1; CN(C)c1cnc([N+](=O)[O-])c[nH+]1; 881
H: O=[N+]([O-])c1cnccn1; O=[N+]([O-])c1c[nH+]ccn1; 821
methylsulfonyl: CS(=O)(=O)c1cnc([N+](=O)[O-])cn1; CS(=O)(=O)c1cnc([N+](=O)[O-])c[nH+]1; 807
hydroxy: O=[N+]([O-])c1cnc(O)cn1; O=[N+]([O-])c1c[nH+]c(O)cn1; 810
phenyl: O=[N+]([O-])c1cnc(-c2ccccc2)cn1; O=[N+]([O-])c1c[nH+]c(-c2ccccc2)cn1; 862
methoxy: COc1cnc([N+](=O)[O-])cn1; COc1cnc([N+](=O)[O-])c[nH+]1; 832
chloro: O=[N+]([O-])c1cnc(Cl)cn1; O=[N+]([O-])c1c[nH+]c(Cl)cn1; 801
mercapto: O=[N+]([O-])c1cnc(S)cn1; O=[N+]([O-])c1c[nH+]c(S)cn1; 823
methoxycarbonyl: COC(=O)c1cnc([N+](=O)[O-])cn1; COC(=O)c1cnc([N+](=O)[O-])c[nH+]1; 845
ethynyl: C#Cc1cnc([N+](=O)[O-])cn1; C#Cc1cnc([N+](=O)[O-])c[nH+]1; 831
methylthio: CSc1cnc([N+](=O)[O-])cn1; CSc1cnc([N+](=O)[O-])c[nH+]1; 841
hydroxymethyl: O=[N+]([O-])c1cnc(CO)cn1; O=[N+]([O-])c1c[nH+]c(CO)cn1; 858
acetamido: CC(=O)Nc1cnc([N+](=O)[O-])cn1; CC(=O)Nc1cnc([N+](=O)[O-])c[nH+]1; 870
formyl: O=Cc1cnc([N+](=O)[O-])cn1; O=Cc1cnc([N+](=O)[O-])c[nH+]1; 812
cyano: N#Cc1cnc([N+](=O)[O-])cn1; N#Cc1cnc([N+](=O)[O-])c[nH+]1; 770
aminomethyl: NCc1cnc([N+](=O)[O-])cn1; NCc1cnc([N+](=O)[O-])c[nH+]1; 882
fluoro: O=[N+]([O-])c1cnc(F)cn1; O=[N+]([O-])c1c[nH+]c(F)cn1; 777
carboxy: O=C(O)c1cnc([N+](=O)[O-])cn1; O=C(O)c1cnc([N+](=O)[O-])c[nH+]1; 822
vinyl: C=Cc1cnc([N+](=O)[O-])cn1; C=Cc1cnc([N+](=O)[O-])c[nH+]1; 842
isopropyl: CC(C)c1cnc([N+](=O)[O-])cn1; CC(C)c1cnc([N+](=O)[O-])c[nH+]1; 853
tert-butyl: CC(C)(C)c1cnc([N+](=O)[O-])cn1; CC(C)(C)c1cnc([N+](=O)[O-])c[nH+]1; 862
trifluoromethyl: O=[N+]([O-])c1cnc(C(F)(F)F)cn1; O=[N+]([O-])c1c[nH+]c(C(F)(F)F)cn1; 784
amino: Nc1cnc([N+](=O)[O-])cn1; Nc1cnc([N+](=O)[O-])c[nH+]1; 848
benzyl: O=[N+]([O-])c1cnc(Cc2ccccc2)cn1; O=[N+]([O-])c1c[nH+]c(Cc2ccccc2)cn1; 875
acetoxy: CC(=O)Oc1cnc([N+](=O)[O-])cn1; CC(=O)Oc1cnc([N+](=O)[O-])c[nH+]1; 847
ethyl: CCc1cnc([N+](=O)[O-])cn1; CCc1cnc([N+](=O)[O-])c[nH+]1; 852